**Conformers, calculated (isolated molecules, atoms numbered as in the SMILES, hydrogens last, machine-learned potential, ±0.4 kJ/mol)**

CC(=O)O/C=C/C=C/c1ccccc1

conformer,shape,ΔE (kJ/mol)
1,C1-C2-O4-C5 178°; C2-O4-C5-C6 177°; C5-C6-C7-C8 179°; C7-C8-C9-C10 -7°,0.0
2,C1-C2-O4-C5 179°; C2-O4-C5-C6 175°; C5-C6-C7-C8 -35°; C7-C8-C9-C10 -16°,13.1
3,C1-C2-O4-C5 178°; C2-O4-C5-C6 -11°; C5-C6-C7-C8 179°; C7-C8-C9-C10 173°,14.0
4,C1-C2-O4-C5 -180°; C2-O4-C5-C6 -9°; C5-C6-C7-C8 -39°; C7-C8-C9-C10 164°,27.0

CC(=O)O/C=C/C=C\c1ccccc1

conformer,shape,ΔE (kJ/mol)
1,C1-C2-O4-C5 -179°; C2-O4-C5-C6 -178°; C5-C6-C7-C8 176°; C7-C8-C9-C10 -41°,0.0
2,C1-C2-O4-C5 -178°; C2-O4-C5-C6 39°; C5-C6-C7-C8 171°; C7-C8-C9-C10 145°,12.2
3,C1-C2-O4-C5 -176°; C2-O4-C5-C6 -173°; C5-C6-C7-C8 41°; C7-C8-C9-C10 48°,17.3